Reaction enthalpies from bond strengths, computed (gas phase, 298.15 K, bond dissociation enthalpies in kJ/mol, machine-learned potential, ±2 kJ/mol)

COC(=O)C(N)C(=O)OCSC + methane (C) -> CSCOC(=O)C(N)C(C)=O + methanol (CO): ΔH 59.9 kJ/mol
  broken: C-O in COC(=O)C(N)C(=O)OCSC 416.8, C-H in methane (C) 438.0
  formed: C-C in CSCOC(=O)C(N)C(C)=O 356.8, O-H in methanol (CO) 438.1